## (CdSe)6 clusters (±0.05 eV), computed

isomer  shape      neighbours per atom  relative energy (eV)
A       round      3.0                  0.0
B       compact    3.3                  1.1
C       long       2.3                  1.4
D       round      2.8                  1.5
E       flattened  2.0                  1.6
F       compact    2.7                  1.7

Isomer A (Å):
atom,x,y,z
Cd,2.359,-0.729,0.932
Se,-0.850,-0.706,-2.963
Se,3.172,1.129,-0.937
Cd,1.545,-0.443,-2.120
Cd,-0.680,-2.113,-0.593
Se,1.455,0.795,2.771
Cd,-0.941,0.544,1.924
Se,-1.190,2.812,0.376
Cd,-1.746,0.827,-1.130
Se,1.801,-2.714,-0.572
Cd,1.291,2.210,0.411
Se,-2.566,-1.029,0.741

Neighbours:
Cd: 6 with 3 Se
Se: 6 with 3 Cd

Isomer B (Å):
12
Cd6Se6
Cd      0.278      0.271      0.252
Se     -0.302     -0.340      2.697
Cd      0.291      0.283      5.136
Se     -0.195      2.838      0.068
Cd      0.138      2.523      2.689
Se     -0.181      2.850      5.310
Se      2.850     -0.171      0.062
Cd      2.538      0.149      2.689
Se      2.864     -0.159      5.315
Cd      2.378      2.395      0.241
Se      2.988      3.003      2.680
Cd      2.391      2.407      5.125

Neighbours:
Cd: 4 with 3 Se, 2 with 4 Se
Se: 4 with 3 Cd, 2 with 4 Cd

Isomer C (Å):
12
Cd6Se6
Cd      0.929      0.731      2.419
Se      0.999     -1.306      3.746
Cd      0.574      0.157      5.731
Se     -1.532      0.101      7.311
Cd     -0.980     -0.548      9.617
Se     -0.660     -0.297     12.023
Se      0.807      3.108      1.752
Cd      1.034      3.289      4.174
Se      1.463      2.561      6.481
Cd     -0.690      2.544      7.999
Se     -1.181      4.047      9.940
Cd     -0.942      2.056     11.317

Neighbours:
Cd: 4 with 2 Se, 2 with 3 Se
Se: 4 with 2 Cd, 2 with 3 Cd

## (CsF)8 clusters (±0.5 kcal/mol)

| isomer | shape | neighbours per atom | relative energy (kcal/mol) |
| --- | --- | --- | --- |
| A | long | 3.5 | 0 |
| B | compact | 3.5 | 5 |
| C | compact | 3.2 | 6 |
| D | compact | 3.2 | 7 |
| E | compact | 3.4 | 9 |

Isomer A (Å):
16
Cs8F8
F      -1.980     -1.315      1.194
Cs     -1.686      1.434      1.952
Cs      1.306      1.471     -1.189
F      -1.472      2.009     -0.835
Cs      0.831     -1.764      1.298
F      -2.432     -3.429     -1.789
F       1.124      1.070      1.630
F       0.047     -4.329      0.520
Cs     -2.221     -0.653     -1.572
Cs     -1.122      4.732     -0.484
Cs      0.194     -3.947     -2.151
F      -0.914      4.111      2.137
Cs     -2.614     -3.990      0.846
F       1.512      4.137     -0.385
F       0.563     -1.280     -1.500
Cs      1.753      3.693      2.268

Neighbours:
Cs: 4 with 4 F, 4 with 3 F
F: 4 with 4 Cs, 4 with 3 Cs

Isomer B (Å):
Cs (1.41, 1.80, 3.15); F (-0.60, 3.14, 2.04); F (-3.22, -0.78, 2.58); F (1.11, -1.48, -2.25); F (2.61, 2.73, 0.95); Cs (0.01, -2.87, -0.13); F (-1.76, -3.78, 1.82); F (0.55, -0.56, 1.74); Cs (2.22, 0.43, -0.58); F (-2.28, -1.40, -0.98); Cs (-1.92, 0.98, 0.80); F (-0.12, 1.83, -1.42); Cs (0.59, 4.18, -0.14); Cs (-4.00, -2.64, 0.81); Cs (-1.08, -1.95, 3.65); Cs (-1.04, -0.15, -3.10)

Neighbours:
Cs: 5 with 3 F, 2 with 4 F, 1 with 5 F
F: 5 with 3 Cs, 2 with 4 Cs, 1 with 5 Cs

Isomer C (Å):
atom,x,y,z
F,0.559,-1.697,3.515
Cs,-1.679,-0.144,3.986
Cs,2.339,0.357,3.383
F,0.016,1.841,3.226
Cs,-0.537,-3.308,1.620
F,-2.547,-1.503,1.825
F,2.539,1.203,0.829
F,-0.242,-2.390,-0.968
Cs,1.779,-0.390,-1.333
Cs,0.472,2.952,0.787
Cs,-2.455,-0.487,-0.775
F,-0.467,1.487,-1.363
Cs,-0.594,-2.786,-3.697
F,-2.415,-0.810,-3.564
F,1.029,-0.653,-4.027
Cs,-0.820,1.298,-4.117

Neighbours:
Cs: 6 with 3 F, 2 with 4 F
F: 6 with 3 Cs, 2 with 4 Cs

## (KF)5 clusters (±0.5 kcal/mol)

isomer: A, B, C, D
shape: compact, compact, compact, compact
neighbours per atom: 3.0, 3.4, 3.0, 3.2
relative energy (kcal/mol): 0, 0, 2, 3

Isomer A (Å):
F (0.50, 2.36, -0.51); K (-1.90, 2.03, -0.35); F (-1.89, 0.48, -2.24); K (0.57, -0.04, -1.36); F (-0.78, -2.31, -0.96); K (-2.51, -1.77, -2.44); F (1.67, -0.60, 0.86); F (-1.25, 0.61, 1.58); K (1.06, 1.58, 1.70); K (-0.41, -1.73, 1.39)

Neighbours:
F: 5 with 3 K
K: 3 with 3 F, 1 with 4 F, 1 with 2 F

Isomer B (Å):
atom,x,y,z
F,2.156,-1.527,-1.814
K,0.082,-0.649,2.509
F,0.900,1.510,1.949
K,0.359,-0.180,-2.592
K,2.371,0.254,0.137
F,-0.475,-0.630,-0.099
K,0.989,-2.852,-0.222
F,1.091,1.834,-1.563
F,1.966,-1.850,1.700
K,-0.555,2.022,0.141

Neighbours:
F: 4 with 3 K, 1 with 5 K
K: 4 with 3 F, 1 with 5 F

Isomer C (Å):
K (-0.35, 1.25, -1.39); K (-0.30, 0.82, 2.60); F (2.02, 0.46, -1.34); F (-1.77, 1.08, 0.66); K (-1.93, -1.31, 0.28); K (1.19, -1.82, -1.37); F (1.90, 1.66, 2.75); K (2.73, 0.31, 1.01); F (0.52, -1.19, 1.02); F (-1.03, -1.11, -1.94)

Neighbours:
F: 3 with 3 K, 1 with 2 K, 1 with 4 K
K: 5 with 3 F

## LiAlO2 clusters by size (errors not measured)

units,shape,neighbours per atom,"binding energy per unit, from single units (eV)"
2,flat,2.2,2.87
3,round,2.5,3.78
4,long,3.0,4.61

## SiS2 clusters by size (errors not measured)

units  shape  neighbours per atom  binding energy per unit, from single units (kcal/mol)
2      flat   2.0                  28.9
3      long   2.2                  40.9
4      long   2.3                  46.7

## TiO2 clusters (±0.05 eV)

| isomer | shape | neighbours per atom | relative energy (eV) |
| --- | --- | --- | --- |
| A | flat | 1.3 | 0.0 |
| B | flat | 2.0 | 4.2 |
| C | straight | 1.3 | 5.7 |

Isomer A (Å):
3
TiO2
O      -0.407     -2.580      1.592
O      -1.639     -1.239     -0.435
Ti     -0.349     -1.266      0.595

Neighbours:
O: 2 with 1 Ti
Ti: 1 with 2 O

Isomer B (Å):
atom,x,y,z
Ti,0.151,0.788,0.683
O,-0.498,-0.624,-0.260
O,0.929,-0.388,-0.464

Neighbours:
O: 2 with 1 O and 1 Ti
Ti: 1 with 2 O

Isomer C (Å):
3
TiO2
O       0.023     -0.956      1.423
Ti     -0.007      0.683     -1.119
O       0.008     -0.258      0.331

Neighbours:
O: 1 with 1 O, 1 with 1 O and 1 Ti
Ti: 1 with 1 O